## Conformers (calculated, isolated molecules, atoms numbered as in the SMILES, hydrogens last, ±0.4 kJ/mol)

### C=C(C)[C@H](O)COP(=O)(O)O

conformer,shape,relative energy (kJ/mol)
1,C1-C2-C4-O5 -136°; C2-C4-O5-H18 -79°; C2-C4-C6-O7 179°; C4-C6-O7-P8 -75°; C6-O7-P8-O9 -23°; hydrogen bond O5-H···O9 2.18 Å; hydrogen bond O10-H···O5 2.06 Å,0.00
2,C1-C2-C4-O5 -8°; C2-C4-O5-H18 -164°; C2-C4-C6-O7 61°; C4-C6-O7-P8 75°; C6-O7-P8-O9 26°; hydrogen bond O5-H···O9 2.22 Å; hydrogen bond O11-H···O5 2.11 Å,1.21
3,C1-C2-C4-O5 122°; C2-C4-O5-H18 -75°; C2-C4-C6-O7 -179°; C4-C6-O7-P8 -79°; C6-O7-P8-O9 -24°; hydrogen bond O10-H···O5 2.03 Å,2.00
4,C1-C2-C4-O5 -137°; C2-C4-O5-H18 -78°; C2-C4-C6-O7 178°; C4-C6-O7-P8 -76°; C6-O7-P8-O9 -21°; hydrogen bond O5-H···O9 2.15 Å; hydrogen bond O10-H···O5 2.07 Å,2.22
5,C1-C2-C4-O5 -136°; C2-C4-O5-H18 -174°; C2-C4-C6-O7 71°; C4-C6-O7-P8 76°; C6-O7-P8-O9 22°; hydrogen bond O5-H···O9 2.22 Å; hydrogen bond O11-H···O5 2.09 Å,3.19

### CC(C)[C@H]1CCC[C@](CCc2ccncn2)(P(C)C)C1

conformer,shape,relative energy (kJ/mol)
1,C1-C2-C4-C5 -71°; C7-C8-C9-C10 79°; C8-C9-C10-C11 -68°; C9-C10-C11-C12 120°; C7-C8-P17-C18 -173°; C2 on C4 equatorial; C9 on C8 equatorial; P17 on C8 axial,0.00
2,C1-C2-C4-C5 -57°; C7-C8-C9-C10 57°; C8-C9-C10-C11 174°; C9-C10-C11-C12 102°; C7-C8-P17-C18 73°; C2 on C4 equatorial; C9 on C8 equatorial; P17 on C8 axial,0.07
3,C1-C2-C4-C5 -70°; C7-C8-C9-C10 178°; C8-C9-C10-C11 -69°; C9-C10-C11-C12 -57°; C7-C8-P17-C18 -163°; C2 on C4 equatorial; C9 on C8 equatorial; P17 on C8 axial,1.18
4,C1-C2-C4-C5 68°; C7-C8-C9-C10 82°; C8-C9-C10-C11 -65°; C9-C10-C11-C12 -69°; C7-C8-P17-C18 -173°; C2 on C4 equatorial; C9 on C8 equatorial; P17 on C8 axial,1.60
5,C1-C2-C4-C5 175°; C7-C8-C9-C10 80°; C8-C9-C10-C11 -66°; C9-C10-C11-C12 -70°; C7-C8-P17-C18 -173°; C2 on C4 equatorial; C9 on C8 equatorial; P17 on C8 axial,1.75